Bond dissociation enthalpies, computed (isolated molecules, 298.15 K, machine-learned potential, ±2 kJ/mol)

OCCc1c[nH]c(Cl)n1:

{"bond": "C-C", "radicals_formed": "[CH2]O + [CH2]c1c[nH]c(Cl)n1", "bond_dissociation_enthalpy_kj_per_mol": 327.9}
{"bond": "N-H", "radicals_formed": "OCCC1=C[N]C(Cl)=N1 + hydrogen atom, [H]", "bond_dissociation_enthalpy_kj_per_mol": 377.0}
{"bond": "C-H", "radicals_formed": "OC[CH]c1c[nH]c(Cl)n1 + hydrogen atom, [H]", "bond_dissociation_enthalpy_kj_per_mol": 377.9}
{"bond": "C-H", "radicals_formed": "O[CH]Cc1c[nH]c(Cl)n1 + hydrogen atom, [H]", "bond_dissociation_enthalpy_kj_per_mol": 394.6}
{"bond": "C-O", "radicals_formed": "hydroxyl radical, [OH] + [CH2]Cc1c[nH]c(Cl)n1", "bond_dissociation_enthalpy_kj_per_mol": 407.4}
{"bond": "C-Cl", "radicals_formed": "OCCc1c[nH][c]n1 + chlorine atom, [Cl]", "bond_dissociation_enthalpy_kj_per_mol": 415.0}
{"bond": "O-H", "radicals_formed": "[O]CCc1c[nH]c(Cl)n1 + hydrogen atom, [H]", "bond_dissociation_enthalpy_kj_per_mol": 448.4}
{"bond": "C-C", "radicals_formed": "[CH2]CO + Clc1n[c]c[nH]1", "bond_dissociation_enthalpy_kj_per_mol": 471.7}
{"bond": "C-H", "radicals_formed": "OCCc1[c][nH]c(Cl)n1 + hydrogen atom, [H]", "bond_dissociation_enthalpy_kj_per_mol": 506.3}

Cc1ccc(COC(=N)COC(F)(F)F)cc1:

{"bond": "C-O", "radicals_formed": "[CH2]c1ccc(C)cc1 + N=C([O])COC(F)(F)F", "bond_dissociation_enthalpy_kj_per_mol": 294.3}
{"bond": "C-H", "radicals_formed": "[CH2]c1ccc(COC(=N)COC(F)(F)F)cc1 + hydrogen atom, [H]", "bond_dissociation_enthalpy_kj_per_mol": 374.3}
{"bond": "C-O", "radicals_formed": "[CH2]C(=N)OCc1ccc(C)cc1 + [O]C(F)(F)F", "bond_dissociation_enthalpy_kj_per_mol": 381.8}
{"bond": "C-H", "radicals_formed": "Cc1ccc([CH]OC(=N)COC(F)(F)F)cc1 + hydrogen atom, [H]", "bond_dissociation_enthalpy_kj_per_mol": 385.9}
{"bond": "C-H", "radicals_formed": "Cc1ccc(COC(=N)[CH]OC(F)(F)F)cc1 + hydrogen atom, [H]", "bond_dissociation_enthalpy_kj_per_mol": 389.9}
{"bond": "C-C", "radicals_formed": "Cc1ccc(CO[C]=N)cc1 + [CH2]OC(F)(F)F", "bond_dissociation_enthalpy_kj_per_mol": 390.2}
{"bond": "C-O", "radicals_formed": "Cc1ccc(C[O])cc1 + N=[C]COC(F)(F)F", "bond_dissociation_enthalpy_kj_per_mol": 419.9}
{"bond": "N-H", "radicals_formed": "Cc1ccc(COC(=[N])COC(F)(F)F)cc1 + hydrogen atom, [H]", "bond_dissociation_enthalpy_kj_per_mol": 425.4}
{"bond": "C-C", "radicals_formed": "Cc1cc[c]cc1 + [CH2]OC(=N)COC(F)(F)F", "bond_dissociation_enthalpy_kj_per_mol": 428.6}
{"bond": "C-C", "radicals_formed": "methyl radical, [CH3] + N=C(COC(F)(F)F)OCc1cc[c]cc1", "bond_dissociation_enthalpy_kj_per_mol": 432.6}
{"bond": "C-O", "radicals_formed": "Cc1ccc(COC(=N)C[O])cc1 + F[C](F)F", "bond_dissociation_enthalpy_kj_per_mol": 432.7}
{"bond": "C-H", "radicals_formed": "Cc1[c]cc(COC(=N)COC(F)(F)F)cc1 + hydrogen atom, [H]", "bond_dissociation_enthalpy_kj_per_mol": 471.1}
{"bond": "C-H", "radicals_formed": "Cc1c[c]c(COC(=N)COC(F)(F)F)cc1 + hydrogen atom, [H]", "bond_dissociation_enthalpy_kj_per_mol": 471.2}
{"bond": "C-F", "radicals_formed": "Cc1ccc(COC(=N)CO[C](F)F)cc1 + fluorine atom, [F]", "bond_dissociation_enthalpy_kj_per_mol": 535.9}

CC(C[N+](=O)[O-])N(C)C:

{"bond": "C-N", "radicals_formed": "[CH2]C(C)N(C)C + O=[N+][O-]", "bond_dissociation_enthalpy_kj_per_mol": 260.5}
{"bond": "C-N", "radicals_formed": "C[N]C(C)C[N+](=O)[O-] + methyl radical, [CH3]", "bond_dissociation_enthalpy_kj_per_mol": 323.0}
{"bond": "C-N", "radicals_formed": "C[CH]C[N+](=O)[O-] + C[N]C", "bond_dissociation_enthalpy_kj_per_mol": 324.2}
{"bond": "C-C", "radicals_formed": "methyl radical, [CH3] + CN(C)[CH]C[N+](=O)[O-]", "bond_dissociation_enthalpy_kj_per_mol": 328.7}
{"bond": "C-C", "radicals_formed": "C[CH]N(C)C + [CH2][N+](=O)[O-]", "bond_dissociation_enthalpy_kj_per_mol": 343.7}
{"bond": "C-H", "radicals_formed": "C[C](C[N+](=O)[O-])N(C)C + hydrogen atom, [H]", "bond_dissociation_enthalpy_kj_per_mol": 371.9}
{"bond": "C-H", "radicals_formed": "[CH2]N(C)C(C)C[N+](=O)[O-] + hydrogen atom, [H]", "bond_dissociation_enthalpy_kj_per_mol": 385.8}
{"bond": "C-H", "radicals_formed": "CC([CH][N+](=O)[O-])N(C)C + hydrogen atom, [H]", "bond_dissociation_enthalpy_kj_per_mol": 406.6}
{"bond": "C-H", "radicals_formed": "[CH2]C(C[N+](=O)[O-])N(C)C + hydrogen atom, [H]", "bond_dissociation_enthalpy_kj_per_mol": 428.1}

CC(=O)c1cccc(C(=O)NCC=O)c1:

{"bond": "C-C", "radicals_formed": "[CH2]NC(=O)c1cccc(C(C)=O)c1 + formyl radical, [CH]=O", "bond_dissociation_enthalpy_kj_per_mol": 323.4}
{"bond": "C-H", "radicals_formed": "CC(=O)c1cccc(C(=O)N[CH]C=O)c1 + hydrogen atom, [H]", "bond_dissociation_enthalpy_kj_per_mol": 334.5}
{"bond": "C-C", "radicals_formed": "methyl radical, [CH3] + O=[C]c1cccc(C(=O)NCC=O)c1", "bond_dissociation_enthalpy_kj_per_mol": 358.3}
{"bond": "C-N", "radicals_formed": "CC(=O)c1cccc(C([NH])=O)c1 + [CH2]C=O", "bond_dissociation_enthalpy_kj_per_mol": 370.8}
{"bond": "C-H", "radicals_formed": "CC(=O)c1cccc(C(=O)NC[C]=O)c1 + hydrogen atom, [H]", "bond_dissociation_enthalpy_kj_per_mol": 382.0}
{"bond": "C-H", "radicals_formed": "[CH2]C(=O)c1cccc(C(=O)NCC=O)c1 + hydrogen atom, [H]", "bond_dissociation_enthalpy_kj_per_mol": 404.1}
{"bond": "C-N", "radicals_formed": "CC(=O)c1cccc([C]=O)c1 + [NH]CC=O", "bond_dissociation_enthalpy_kj_per_mol": 409.5}
{"bond": "C-C", "radicals_formed": "acetyl radical, C[C]=O + O=CCNC(=O)c1c[c]ccc1", "bond_dissociation_enthalpy_kj_per_mol": 410.3}
{"bond": "C-C", "radicals_formed": "CC(=O)c1c[c]ccc1 + O=[C]NCC=O", "bond_dissociation_enthalpy_kj_per_mol": 428.5}
{"bond": "N-H", "radicals_formed": "CC(=O)c1cccc(C(=O)[N]CC=O)c1 + hydrogen atom, [H]", "bond_dissociation_enthalpy_kj_per_mol": 455.8}
{"bond": "C-H", "radicals_formed": "CC(=O)c1cc[c]c(C(=O)NCC=O)c1 + hydrogen atom, [H]", "bond_dissociation_enthalpy_kj_per_mol": 465.6}
{"bond": "C-H", "radicals_formed": "CC(=O)c1[c]ccc(C(=O)NCC=O)c1 + hydrogen atom, [H]", "bond_dissociation_enthalpy_kj_per_mol": 469.8}
{"bond": "C-H", "radicals_formed": "CC(=O)c1c[c]cc(C(=O)NCC=O)c1 + hydrogen atom, [H]", "bond_dissociation_enthalpy_kj_per_mol": 472.8}
{"bond": "C-H", "radicals_formed": "CC(=O)c1[c]c(C(=O)NCC=O)ccc1 + hydrogen atom, [H]", "bond_dissociation_enthalpy_kj_per_mol": 474.7}

C1NCC2OCOC2N1:

{"bond": "C-H", "radicals_formed": "[CH]1NCC2OCOC2N1 + hydrogen atom, [H]", "bond_dissociation_enthalpy_kj_per_mol": 383.5}
{"bond": "C-H", "radicals_formed": "[CH]1NCNC2OCOC12 + hydrogen atom, [H]", "bond_dissociation_enthalpy_kj_per_mol": 385.4}
{"bond": "C-H", "radicals_formed": "[CH]1OC2CNCNC2O1 + hydrogen atom, [H]", "bond_dissociation_enthalpy_kj_per_mol": 389.6}
{"bond": "C-H", "radicals_formed": "C1NCC2OCO[C]2N1 + hydrogen atom, [H]", "bond_dissociation_enthalpy_kj_per_mol": 397.0}
{"bond": "N-H", "radicals_formed": "C1[N]CC2OCOC2N1 + hydrogen atom, [H]", "bond_dissociation_enthalpy_kj_per_mol": 406.6}
{"bond": "C-H", "radicals_formed": "C1NC[C]2OCOC2N1 + hydrogen atom, [H]", "bond_dissociation_enthalpy_kj_per_mol": 407.8}
{"bond": "N-H", "radicals_formed": "C1[N]C2OCOC2CN1 + hydrogen atom, [H]", "bond_dissociation_enthalpy_kj_per_mol": 419.2}

NC(=O)C1CCN(O)C1:

{"bond": "N-O", "radicals_formed": "NC(=O)C1CC[N]C1 + hydroxyl radical, [OH]", "bond_dissociation_enthalpy_kj_per_mol": 256.0}
{"bond": "O-H", "radicals_formed": "NC(=O)C1CCN([O])C1 + hydrogen atom, [H]", "bond_dissociation_enthalpy_kj_per_mol": 314.9}
{"bond": "C-C", "radicals_formed": "N[C]=O + ON1C[CH]CC1", "bond_dissociation_enthalpy_kj_per_mol": 362.6}
{"bond": "C-H", "radicals_formed": "NC(=O)[C]1CCN(O)C1 + hydrogen atom, [H]", "bond_dissociation_enthalpy_kj_per_mol": 387.4}
{"bond": "C-H", "radicals_formed": "NC(=O)C1[CH]N(O)CC1 + hydrogen atom, [H]", "bond_dissociation_enthalpy_kj_per_mol": 391.3}
{"bond": "C-H", "radicals_formed": "NC(=O)C1C[CH]N(O)C1 + hydrogen atom, [H]", "bond_dissociation_enthalpy_kj_per_mol": 396.4}
{"bond": "C-H", "radicals_formed": "NC(=O)C1[CH]CN(O)C1 + hydrogen atom, [H]", "bond_dissociation_enthalpy_kj_per_mol": 413.1}
{"bond": "C-N", "radicals_formed": "amino radical, [NH2] + O=[C]C1CCN(O)C1", "bond_dissociation_enthalpy_kj_per_mol": 418.3}
{"bond": "N-H", "radicals_formed": "[NH]C(=O)C1CCN(O)C1 + hydrogen atom, [H]", "bond_dissociation_enthalpy_kj_per_mol": 472.7}

CC(C)c1csc(C(F)(F)F)n1:

{"bond": "C-C", "radicals_formed": "methyl radical, [CH3] + C[CH]c1csc(C(F)(F)F)n1", "bond_dissociation_enthalpy_kj_per_mol": 324.2}
{"bond": "C-H", "radicals_formed": "C[C](C)c1csc(C(F)(F)F)n1 + hydrogen atom, [H]", "bond_dissociation_enthalpy_kj_per_mol": 359.3}
{"bond": "C-H", "radicals_formed": "[CH2]C(C)c1csc(C(F)(F)F)n1 + hydrogen atom, [H]", "bond_dissociation_enthalpy_kj_per_mol": 424.3}
{"bond": "C-C", "radicals_formed": "CC(C)c1cs[c]n1 + F[C](F)F", "bond_dissociation_enthalpy_kj_per_mol": 438.4}
{"bond": "C-C", "radicals_formed": "isopropyl radical, C[CH]C + FC(F)(F)c1n[c]cs1", "bond_dissociation_enthalpy_kj_per_mol": 441.7}
{"bond": "C-F", "radicals_formed": "CC(C)c1csc([C](F)F)n1 + fluorine atom, [F]", "bond_dissociation_enthalpy_kj_per_mol": 486.0}
{"bond": "C-H", "radicals_formed": "CC(C)c1[c]sc(C(F)(F)F)n1 + hydrogen atom, [H]", "bond_dissociation_enthalpy_kj_per_mol": 496.7}

CC(C)c1ccc(C(=O)O)s1:

{"bond": "C-C", "radicals_formed": "methyl radical, [CH3] + C[CH]c1ccc(C(=O)O)s1", "bond_dissociation_enthalpy_kj_per_mol": 304.4}
{"bond": "C-H", "radicals_formed": "C[C](C)c1ccc(C(=O)O)s1 + hydrogen atom, [H]", "bond_dissociation_enthalpy_kj_per_mol": 341.4}
{"bond": "C-H", "radicals_formed": "[CH2]C(C)c1ccc(C(=O)O)s1 + hydrogen atom, [H]", "bond_dissociation_enthalpy_kj_per_mol": 426.9}
{"bond": "C-C", "radicals_formed": "isopropyl radical, C[CH]C + O=C(O)c1cc[c]s1", "bond_dissociation_enthalpy_kj_per_mol": 445.9}
{"bond": "C-O", "radicals_formed": "CC(C)c1ccc([C]=O)s1 + hydroxyl radical, [OH]", "bond_dissociation_enthalpy_kj_per_mol": 450.6}
{"bond": "O-H", "radicals_formed": "CC(C)c1ccc(C([O])=O)s1 + hydrogen atom, [H]", "bond_dissociation_enthalpy_kj_per_mol": 460.1}
{"bond": "C-C", "radicals_formed": "CC(C)c1cc[c]s1 + O=[C]O", "bond_dissociation_enthalpy_kj_per_mol": 467.8}
{"bond": "C-H", "radicals_formed": "CC(C)c1[c]cc(C(=O)O)s1 + hydrogen atom, [H]", "bond_dissociation_enthalpy_kj_per_mol": 483.7}
{"bond": "C-H", "radicals_formed": "CC(C)c1c[c]c(C(=O)O)s1 + hydrogen atom, [H]", "bond_dissociation_enthalpy_kj_per_mol": 487.4}